Bond strengths, calculated (isolated molecules, 298.15 K, from a machine-learned potential, ±2 kJ/mol)

**CC(=O)OCN=CCO**

bond: radicals formed, bond dissociation enthalpy (kJ/mol)
O-H: CC(=O)OCN=CC[O] + [H] (hydrogen atom), 456.1
C-H: CC(=O)OCN=[C]CO + [H] (hydrogen atom), 420.2
C-H: [CH2]C(=O)OCN=CCO + [H] (hydrogen atom), 412.4
C-O: C[C]=O (acetyl radical) + [O]CN=CCO, 407.9
C-C: [CH3] (methyl radical) + O=[C]OCN=CCO, 394.7
C-C: [CH]=NCOC(C)=O + [CH2]O, 379.0
C-O: [CH2]C=NCOC(C)=O + [OH] (hydroxyl radical), 357.7
C-H: CC(=O)O[CH]N=CCO + [H] (hydrogen atom), 356.9
C-N: [CH2]OC(C)=O + [N]=CCO, 331.8
C-O: CC([O])=O + [CH2]N=CCO, 331.4
C-H: CC(=O)OCN=C[CH]O + [H] (hydrogen atom), 330.4

**CC(=O)OCN=CCS**

C-H: CC(=O)OCN=[C]CS + [H] (hydrogen atom), 417.0
C-H: [CH2]C(=O)OCN=CCS + [H] (hydrogen atom), 412.2
C-O: C[C]=O (acetyl radical) + [O]CN=CCS, 408.5
C-C: [CH3] (methyl radical) + O=[C]OCN=CCS, 393.8
S-H: CC(=O)OCN=CC[S] + [H] (hydrogen atom), 367.0
C-H: CC(=O)OCN=C[CH]S + [H] (hydrogen atom), 359.6
C-C: [CH]=NCOC(C)=O + [CH2]S, 358.3
C-H: CC(=O)O[CH]N=CCS + [H] (hydrogen atom), 350.7
C-O: CC([O])=O + [CH2]N=CCS, 326.4
C-N: [CH2]OC(C)=O + [N]=CCS, 321.7
C-S: [CH2]C=NCOC(C)=O + [SH] (sulfanyl radical), 268.9

**CC(=O)OCN=CCS(C)(=O)=O**

C-H: [CH2]S(=O)(=O)CC=NCOC(C)=O + [H] (hydrogen atom), 438.6
C-O: C[C]=O (acetyl radical) + CS(=O)(=O)CC=NC[O], 420.5
C-H: [CH2]C(=O)OCN=CCS(C)(=O)=O + [H] (hydrogen atom), 418.7
C-H: CC(=O)OCN=[C]CS(C)(=O)=O + [H] (hydrogen atom), 417.1
C-C: [CH]=NCOC(C)=O + [CH2]S(C)(=O)=O, 405.0
C-C: [CH3] (methyl radical) + CS(=O)(=O)CC=NCO[C]=O, 401.7
C-H: CC(=O)OCN=C[CH]S(C)(=O)=O + [H] (hydrogen atom), 393.4
C-H: CC(=O)O[CH]N=CCS(C)(=O)=O + [H] (hydrogen atom), 366.0
C-N: [CH2]OC(C)=O + CS(=O)(=O)CC=[N], 334.7
C-O: CC([O])=O + [CH2]N=CCS(C)(=O)=O, 333.5
C-S: CC(=O)OCN=CC[S](=O)=O + [CH3] (methyl radical), 313.2
C-S: [CH2]C=NCOC(C)=O + C[S](=O)=O, 265.8

**CC(=O)OCN=CC[N+](=O)[O-]**

C-H: CC(=O)OCN=[C]C[N+](=O)[O-] + [H] (hydrogen atom), 418.8
C-H: [CH2]C(=O)OCN=CC[N+](=O)[O-] + [H] (hydrogen atom), 412.4
C-O: C[C]=O (acetyl radical) + [O]CN=CC[N+](=O)[O-], 409.7
C-C: [CH3] (methyl radical) + O=[C]OCN=CC[N+](=O)[O-], 397.2
C-C: [CH]=NCOC(C)=O + [CH2][N+](=O)[O-], 374.4
C-H: CC(=O)OCN=C[CH][N+](=O)[O-] + [H] (hydrogen atom), 370.1
C-H: CC(=O)O[CH]N=CC[N+](=O)[O-] + [H] (hydrogen atom), 348.4
C-N: [CH2]OC(C)=O + [N]=CC[N+](=O)[O-], 326.5
C-O: CC([O])=O + [CH2]N=CC[N+](=O)[O-], 325.3
C-N: [CH2]C=NCOC(C)=O + O=[N+][O-], 201.1

**CC(=O)OCN=CCc1ccccc1**

C-H: CC(=O)OCN=CCc1cc[c]cc1 + [H] (hydrogen atom), 472.1
C-H: CC(=O)OCN=CCc1c[c]ccc1 + [H] (hydrogen atom), 470.7
C-H: CC(=O)OCN=CCc1[c]cccc1 + [H] (hydrogen atom), 470.7
C-H: [CH2]C(=O)OCN=CCc1ccccc1 + [H] (hydrogen atom), 412.7
C-H: CC(=O)OCN=[C]Cc1ccccc1 + [H] (hydrogen atom), 412.0
C-O: C[C]=O (acetyl radical) + [O]CN=CCc1ccccc1, 410.1
C-C: [CH3] (methyl radical) + O=[C]OCN=CCc1ccccc1, 396.6
C-C: [CH2]C=NCOC(C)=O + [c]1ccccc1 (phenyl radical), 387.5
C-H: CC(=O)O[CH]N=CCc1ccccc1 + [H] (hydrogen atom), 355.3
C-H: CC(=O)OCN=C[CH]c1ccccc1 + [H] (hydrogen atom), 340.4
C-C: [CH]=NCOC(C)=O + [CH2]c1ccccc1 (benzyl radical), 334.8
C-O: CC([O])=O + [CH2]N=CCc1ccccc1, 330.5
C-N: [CH2]OC(C)=O + [N]=CCc1ccccc1, 320.3

**CC(C)(C)CC=NCBr**

C-H: [CH2]C(C)(C)CC=NCBr + [H] (hydrogen atom), 426.6
C-H: CC(C)(C)C[C]=NCBr + [H] (hydrogen atom), 407.2
C-C: [CH2]C(C)(C)C + [CH]=NCBr, 387.9
C-H: CC(C)(C)[CH]C=NCBr + [H] (hydrogen atom), 370.0
C-C: [CH3] (methyl radical) + C[C](C)CC=NCBr, 364.7
C-H: CC(C)(C)CC=N[CH]Br + [H] (hydrogen atom), 364.1
C-C: C[C](C)C (tert-butyl radical) + [CH2]C=NCBr, 316.3
C-N: CC(C)(C)CC=[N] + [CH2]Br, 309.1
C-Br: [CH2]N=CCC(C)(C)C + [Br] (bromine atom), 244.1

**CC(C)(C)CC=NCC#N**

C-C: [CH2]N=CCC(C)(C)C + [C]#N, 443.0
C-H: [CH2]C(C)(C)CC=NCC#N + [H] (hydrogen atom), 426.5
C-H: CC(C)(C)C[C]=NCC#N + [H] (hydrogen atom), 406.4
C-C: [CH2]C(C)(C)C + [CH]=NCC#N, 386.8
C-H: CC(C)(C)[CH]C=NCC#N + [H] (hydrogen atom), 373.6
C-C: [CH3] (methyl radical) + C[C](C)CC=NCC#N, 365.1
C-H: CC(C)(C)CC=N[CH]C#N + [H] (hydrogen atom), 347.0
C-C: C[C](C)C (tert-butyl radical) + [CH2]C=NCC#N, 319.7
C-N: CC(C)(C)CC=[N] + [CH2]C#N, 272.0

**CC(C)(C)CC=NCC(=O)O**

O-H: CC(C)(C)CC=NCC([O])=O + [H] (hydrogen atom), 462.7
C-O: CC(C)(C)CC=NC[C]=O + [OH] (hydroxyl radical), 458.9
C-H: [CH2]C(C)(C)CC=NCC(=O)O + [H] (hydrogen atom), 426.6
C-H: CC(C)(C)C[C]=NCC(=O)O + [H] (hydrogen atom), 407.9
C-C: [CH2]C(C)(C)C + [CH]=NCC(=O)O, 388.5
C-H: CC(C)(C)[CH]C=NCC(=O)O + [H] (hydrogen atom), 368.6
C-C: [CH3] (methyl radical) + C[C](C)CC=NCC(=O)O, 365.4
C-H: CC(C)(C)CC=N[CH]C(=O)O + [H] (hydrogen atom), 350.0
C-C: [CH2]N=CCC(C)(C)C + O=[C]O, 335.4
C-C: C[C](C)C (tert-butyl radical) + [CH2]C=NCC(=O)O, 317.0
C-N: CC(C)(C)CC=[N] + [CH2]C(=O)O, 293.3